Deprotonation enthalpies (calculated, isolated molecules, 298.15 K, machine-learned potential, ±0.5 kcal/mol)

**C#CC1CC(=O)N(S(C)(=O)=O)C1**

ion formed: atom; deprotonation enthalpy (kcal/mol)
C#CC1[CH-]C(=O)N(S(C)(=O)=O)C1: C; 351.0
C#CC1CC(=O)N(S([CH2-])(=O)=O)C1: C; 356.4
[C-]#CC1CC(=O)N(S(C)(=O)=O)C1: C; 362.2

**C#CC1CC(=O)N(SC)C1**

C#CC1[CH-]C(=O)N(SC)C1: C; 363.0
[C-]#CC1CC(=O)N(SC)C1: C; 369.5

**C#CC1CC(=O)N(c2ccccc2)C1**

C#CC1[CH-]C(=O)N(c2ccccc2)C1: C; 362.0
[C-]#CC1CC(=O)N(c2ccccc2)C1: C; 368.7

**C#CC1CNC(=O)C1**

C#CC1C[N-]C(=O)C1: N; 356.5
C#CC1[CH-]C(=O)NC1: C; 370.3
[C-]#CC1CNC(=O)C1: C; 371.2

**C#CN1CC(C(N)=O)CC1=O**

C#CN1CC(C([NH-])=O)CC1=O: N; 345.5
C#CN1CC(C(N)=O)[CH-]C1=O: C; 353.5
C#CN1C[C-](C(N)=O)CC1=O: C; 358.5
[C-]#CN1CC(C(N)=O)CC1=O: C; 364.8

**C#CN1CC(C2CC2)CC1=O**

C#CN1CC(C2CC2)[CH-]C1=O: C; 362.9
[C-]#CN1CC(C2CC2)CC1=O: C; 372.7

**C#CN1CC(C=C)CC1=O**

C#CN1CC(C=C)[CH-]C1=O: C; 361.8
[C-]#CN1CC(C=C)CC1=O: C; 371.6

**C#CN1CC(CC)CC1=O**

C#CN1CC(CC)[CH-]C1=O: C; 364.6
[C-]#CN1CC(CC)CC1=O: C; 372.8

**C#CN1CC(Cc2ccccc2)CC1=O**

C#CN1CC(Cc2ccccc2)[CH-]C1=O: C; 362.5
[C-]#CN1CC(Cc2ccccc2)CC1=O: C; 371.4

**C#CN1CC(Cl)CC1=O**

[C-]#CN1CC(Cl)CC1=O: C; 367.6

**C#CN1CC(F)CC1=O**

C#CN1CC(F)[CH-]C1=O: C; 351.7
[C-]#CN1CC(F)CC1=O: C; 369.5

**C#CN1CC(N(C)C)CC1=O**

C#CN1CC(N(C)C)[CH-]C1=O: C; 360.3
[C-]#CN1CC(N(C)C)CC1=O: C; 372.0